Calculated positions (Å), relaxed molecules. Atoms in the order of the SMILES, hydrogens last

CC(=N)OCc1ccc(C)cc1:

Bonds of each atom but hydrogen, with their lengths:
C1: C2 1.498, H13 1.086, H14 1.088, H15 1.088
C2: C1 1.498, N3 1.270, O4 1.346
N3: C2 1.270, H16 1.014
O4: C2 1.346, C5 1.441
C5: O4 1.441, C6 1.499, H17 1.087, H18 1.088
C6: C5 1.499, C7 1.395, C12 1.393
C7: C6 1.395, C8 1.388, H19 1.083
C8: C7 1.388, C9 1.395, H20 1.083
C9: C8 1.395, C10 1.503, C11 1.394
C10: C9 1.503, H21 1.088, H22 1.091, H23 1.089
C11: C9 1.394, C12 1.389, H24 1.082
C12: C6 1.393, C11 1.389, H25 1.081

Double bond: C2=N3
Aromatic bonds: C6:C7, C6:C12, C7:C8, C8:C9, C9:C11, C11:C12

Angles: C1–C2–N3 128°, C1–C2–O4 110°, N3–C2–O4 122°, C2–O4–C5 117°, O4–C5–C6 112°, C5–C6–C7 120°, C5–C6–C12 121°, C7–C6–C12 119°, C6–C7–C8 121°, C7–C8–C9 121°, C8–C9–C10 121°, C8–C9–C11 118°, C10–C9–C11 121°, C9–C11–C12 121°, C6–C12–C11 120°

atom  x (Å)   y (Å)   z (Å)
C1    -2.877  -1.689  -2.153
C2    -1.465  -1.795  -1.664
N3    -0.971  -2.655  -0.871
O4    -0.718  -0.809  -2.194
C5    0.657   -0.737  -1.769
C6    0.806   0.044   -0.498
C7    0.795   1.439   -0.531
C8    0.937   2.178   0.635
C9    1.095   1.544   1.867
C10   1.231   2.344   3.132
C11   1.107   0.150   1.896
C12   0.961   -0.593  0.731
H13   -3.475  -2.519  -1.789
H14   -3.310  -0.752  -1.808
H15   -2.891  -1.679  -3.241
H16   -1.687  -3.318  -0.597
H17   1.160   -0.231  -2.589
H18   1.048   -1.746  -1.659
H19   0.681   1.947   -1.481
H20   0.936   3.260   0.589
H21   1.749   3.283   2.948
H22   0.252   2.583   3.549
H23   1.787   1.790   3.887
H24   1.235   -0.360  2.842
H25   0.957   -1.673  0.765

C=C[C@H](OC/C=C\C)c1ccc([N+](=O)[O-])cc1:

Bonds of each atom but hydrogen, with their lengths:
C1: C2 1.330, H18 1.080, H19 1.080
C2: C1 1.330, C3 1.501, H20 1.084
C3: C2 1.501, O4 1.412, C9 1.517, H21 1.097
O4: C3 1.412, C5 1.426
C5: O4 1.426, C6 1.497, H22 1.089, H23 1.091
C6: C5 1.497, C7 1.336, H24 1.084
C7: C6 1.336, C8 1.498, H25 1.084
C8: C7 1.498, H26 1.086, H27 1.091, H28 1.091
C9: C3 1.517, C10 1.396, C17 1.391
C10: C9 1.396, C11 1.386, H29 1.081
C11: C10 1.386, C12 1.388, H30 1.079
C12: C11 1.388, N13 1.469, C16 1.384
N13: C12 1.469, O14 1.222, O15 1.222
O14: N13 1.222
O15: N13 1.222
C16: C12 1.384, C17 1.391, H31 1.078
C17: C9 1.391, C16 1.391, H32 1.082

Double bonds: C1=C2, C6=C7, N13=O14
Aromatic bonds: C9:C10, C9:C17, C10:C11, C11:C12, C12:C16, C16:C17

Angles: C1–C2–C3 125°, C2–C3–O4 109°, C2–C3–C9 110°, O4–C3–C9 112°, C3–O4–C5 113°, O4–C5–C6 112°, C5–C6–C7 127°, C6–C7–C8 128°, C3–C9–C10 120°, C3–C9–C17 121°, C10–C9–C17 120°, C9–C10–C11 121°, C10–C11–C12 119°, C11–C12–N13 119°, C11–C12–C16 122°, N13–C12–C16 119°, C12–N13–O14 118°, C12–N13–O15 118°, O14–N13–O15 125°, C12–C16–C17 118°, C9–C17–C16 121°

atom  x (Å)   y (Å)   z (Å)
C1    3.650   1.505   0.014
C2    2.580   1.190   -0.711
C3    1.190   1.053   -0.162
O4    1.219   1.334   1.221
C5    -0.075  1.390   1.817
C6    -0.901  2.512   1.269
C7    -2.122  2.415   0.735
C8    -2.942  1.175   0.553
C9    0.654   -0.339  -0.439
C10   1.148   -1.425  0.285
C11   0.676   -2.705  0.043
C12   -0.287  -2.881  -0.941
N13   -0.788  -4.236  -1.207
O14   -0.351  -5.146  -0.519
O15   -1.612  -4.370  -2.099
C16   -0.793  -1.826  -1.681
C17   -0.317  -0.547  -1.413
H18   3.568   1.694   1.074
H19   4.623   1.582   -0.448
H20   2.669   1.000   -1.774
H21   0.537   1.771   -0.673
H22   0.121   1.553   2.876
H23   -0.581  0.429   1.712
H24   -0.439  3.491   1.329
H25   -2.591  3.334   0.402
H26   -2.394  0.266   0.784
H27   -3.827  1.208   1.190
H28   -3.297  1.104   -0.476
H29   1.901   -1.254  1.042
H30   1.040   -3.560  0.592
H31   -1.544  -2.010  -2.432
H32   -0.712  0.296   -1.964